Bond dissociation enthalpies, computed (gas phase, 298.15 K, ±0.02 eV):

**O=C1CCC(CCl)N1**

bond,radicals formed,bond dissociation enthalpy (eV)
N-H,O=C1CCC(CCl)[N]1 + [H],4.734
C-H,O=C1CCC([CH]Cl)N1 + [H],4.277
C-H,O=C1C[CH]C(CCl)N1 + [H],4.261
C-H,O=C1[CH]CC(CCl)N1 + [H],4.146
C-H,O=C1CC[C](CCl)N1 + [H],3.899
C-Cl,[CH2]C1CCC(=O)N1 + [Cl],3.690
C-C,O=C1CC[CH]N1 + [CH2]Cl,3.610

**O=C1CCC(F)N1**

bond,radicals formed,bond dissociation enthalpy (eV)
N-H,O=C1CCC(F)[N]1 + [H],4.964
C-F,O=C1CC[CH]N1 + [F],4.941
C-H,O=C1C[CH]C(F)N1 + [H],4.337
C-H,O=C1CC[C](F)N1 + [H],4.317
C-H,O=C1[CH]CC(F)N1 + [H],4.169

**O=C1CCC(O)N1**

bond,radicals formed,bond dissociation enthalpy (eV)
N-H,O=C1CCC(O)[N]1 + [H],4.785
O-H,[O]C1CCC(=O)N1 + [H],4.608
C-H,O=C1C[CH]C(O)N1 + [H],4.345
C-H,O=C1[CH]CC(O)N1 + [H],4.164
C-H,O=C1CC[C](O)N1 + [H],4.090
C-O,O=C1CC[CH]N1 + [OH],4.064

**O=C1CCC(OC(F)(F)F)N1**

bond,radicals formed,bond dissociation enthalpy (eV)
C-F,O=C1CCC(O[C](F)F)N1 + [F],5.516
N-H,O=C1CCC(OC(F)(F)F)[N]1 + [H],4.939
C-O,[O]C1CCC(=O)N1 + F[C](F)F,4.530
C-H,O=C1C[CH]C(OC(F)(F)F)N1 + [H],4.329
C-H,O=C1CC[C](OC(F)(F)F)N1 + [H],4.217
C-O,O=C1CC[CH]N1 + [O]C(F)(F)F,4.199
C-H,O=C1[CH]CC(OC(F)(F)F)N1 + [H],4.173

**O=C1CCC([N+](=O)[O-])N1**

bond,radicals formed,bond dissociation enthalpy (eV)
N-H,O=C1CCC([N+](=O)[O-])[N]1 + [H],4.974
C-H,O=C1C[CH]C([N+](=O)[O-])N1 + [H],4.303
C-H,O=C1[CH]CC([N+](=O)[O-])N1 + [H],4.176
C-H,O=C1CC[C]([N+](=O)[O-])N1 + [H],3.771
C-N,O=C1CC[CH]N1 + O=[N+][O-],2.472

**O=C1CCC([SiH3])N1**

bond,radicals formed,bond dissociation enthalpy (eV)
N-H,O=C1CCC([SiH3])[N]1 + [H],4.465
C-H,O=C1C[CH]C([SiH3])N1 + [H],4.184
C-H,O=C1[CH]CC([SiH3])N1 + [H],4.144
Si-H,O=C1CCC([SiH2])N1 + [H],4.010
C-H,O=C1CC[C]([SiH3])N1 + [H],3.707
C-Si,O=C1CC[CH]N1 + [SiH3],3.276

**O=C1CCC(c2ccc(Cl)cc2)N1**

bond,radicals formed,bond dissociation enthalpy (eV)
C-H,O=C1CCC(c2c[c]c(Cl)cc2)N1 + [H],4.963
C-H,O=C1CCC(c2[c]cc(Cl)cc2)N1 + [H],4.902
N-H,O=C1CCC(c2ccc(Cl)cc2)[N]1 + [H],4.731
C-H,O=C1C[CH]C(c2ccc(Cl)cc2)N1 + [H],4.276
C-C,O=C1CC[CH]N1 + Clc1cc[c]cc1,4.239
C-Cl,O=C1CCC(c2cc[c]cc2)N1 + [Cl],4.208
C-H,O=C1[CH]CC(c2ccc(Cl)cc2)N1 + [H],4.146
C-H,O=C1CC[C](c2ccc(Cl)cc2)N1 + [H],3.507

**O=C1CCC(c2ccc(F)cc2)N1**

bond,radicals formed,bond dissociation enthalpy (eV)
C-F,O=C1CCC(c2cc[c]cc2)N1 + [F],5.489
C-H,O=C1CCC(c2c[c]c(F)cc2)N1 + [H],4.994
C-H,O=C1CCC(c2[c]cc(F)cc2)N1 + [H],4.926
N-H,O=C1CCC(c2ccc(F)cc2)[N]1 + [H],4.733
C-H,O=C1C[CH]C(c2ccc(F)cc2)N1 + [H],4.275
C-C,O=C1CC[CH]N1 + Fc1cc[c]cc1,4.244
C-H,O=C1[CH]CC(c2ccc(F)cc2)N1 + [H],4.146
C-H,O=C1CC[C](c2ccc(F)cc2)N1 + [H],3.543